# Vibrations, computed (isolated molecules, harmonic)

## O=C(Nc1nnon1)[C@H]1NC[C@H]2C[C@H](OCC3CCC3)C[C@@H]21, C14H21N5O3

Frequencies (harmonic, cm-1): 14, 20, 30, 32, 44, 63, 74, 96, 118, 124, 148, 168, 193, 227, 259, 267, 312, 334, 376, 392, 413, 447, 467, 485, 510, 562, 596, 638, 643, 652, 683, 704, 722, 742, 751, 774, 793, 804, 846, 856, 874, 907, 915, 922, 940, 941, 945, 952, 975, 986, 988, 1000, 1010, 1048, 1049, 1070, 1084, 1088, 1101, 1120, 1139, 1140, 1150, 1157, 1177, 1191, 1206, 1212, 1219, 1238, 1244, 1258, 1259, 1262, 1274, 1277, 1283, 1299, 1307, 1322, 1328, 1335, 1341, 1349, 1357, 1370, 1388, 1408, 1414, 1440, 1444, 1475, 1483, 1485, 1488, 1490, 1495, 1515, 1523, 1523, 1640, 1793, 2969, 2989, 3004, 3008, 3012, 3038, 3050, 3051, 3053, 3054, 3056, 3069, 3070, 3110, 3116, 3122, 3123, 3127, 3134, 3518, 3566
Zero-point energy: 946 kJ/mol
Entropy at 298.15 K (vibrations below 60 cm^-1 counted as 60): 616.3 J/(mol K)
Rotational constants (GHz): 0.645, 0.099, 0.092

## O=C(Nc1nnon1)N(Cc1nn[nH]n1)c1nccnn1, C7H6N12O2

Frequencies (harmonic, cm-1): 19, 29, 35, 47, 62, 76, 86, 98, 157, 205, 240, 262, 294, 350, 357, 375, 393, 428, 452, 552, 605, 622, 642, 649, 701, 728, 734, 748, 749, 762, 773, 783, 818, 822, 877, 878, 914, 961, 1003, 1029, 1036, 1052, 1059, 1067, 1097, 1115, 1133, 1145, 1152, 1188, 1199, 1247, 1252, 1298, 1318, 1348, 1391, 1399, 1435, 1456, 1465, 1487, 1491, 1551, 1582, 1604, 1613, 1648, 1789, 3123, 3178, 3184, 3224, 3337, 3658
Zero-point energy: 470 kJ/mol
Entropy at 298.15 K (vibrations below 60 cm^-1 counted as 60): 554.2 J/(mol K)
Rotational constants (GHz): 0.436, 0.225, 0.164

## O=C(Nc1nnon1)N[C@]12CC[C@H]1CCS2, C8H11N5O2S

Frequencies (harmonic, cm-1): 24, 49, 73, 86, 103, 108, 150, 230, 260, 273, 330, 347, 360, 393, 433, 488, 500, 541, 554, 598, 632, 658, 703, 742, 753, 765, 789, 799, 826, 855, 865, 918, 930, 954, 970, 1004, 1026, 1050, 1069, 1082, 1107, 1121, 1128, 1159, 1192, 1223, 1229, 1256, 1262, 1268, 1298, 1308, 1314, 1343, 1365, 1426, 1477, 1481, 1495, 1509, 1546, 1588, 1663, 1787, 3053, 3061, 3069, 3080, 3098, 3119, 3133, 3135, 3145, 3565, 3638
Zero-point energy: 544 kJ/mol
Entropy at 298.15 K (vibrations below 60 cm^-1 counted as 60): 497.5 J/(mol K)
Rotational constants (GHz): 1.161, 0.257, 0.241